## Conformers, calculated (gas phase, atoms numbered as in the SMILES, hydrogens last, ±0.004 eV)

### C[S@](=O)[C@@H]1C[N@@]1C1CCC1

conformer: shape, ΔE (eV)
1: C1-S2-C4-C5 125°; C5-N6-C7-C8 161°, 0.000
2: C1-S2-C4-C5 -92°; C5-N6-C7-C8 -97°, 0.031
3: C1-S2-C4-C5 -96°; C5-N6-C7-C8 161°, 0.042

### CC(C)(C)CC(=N)OCC1CCC1

1: C1-C2-C5-C6 -178°; C2-C5-C6-N7 -91°; C5-C6-O8-C9 -178°; C6-O8-C9-C10 176°; O8-C9-C10-C11 52°, 0.000
2: C1-C2-C5-C6 -60°; C2-C5-C6-N7 -91°; C5-C6-O8-C9 -177°; C6-O8-C9-C10 177°; O8-C9-C10-C11 -173°, 0.005
3: C1-C2-C5-C6 -60°; C2-C5-C6-N7 -90°; C5-C6-O8-C9 -179°; C6-O8-C9-C10 179°; O8-C9-C10-C11 172°, 0.014
4: C1-C2-C5-C6 62°; C2-C5-C6-N7 92°; C5-C6-O8-C9 179°; C6-O8-C9-C10 -82°; O8-C9-C10-C11 -68°, 0.016
5: C1-C2-C5-C6 59°; C2-C5-C6-N7 90°; C5-C6-O8-C9 175°; C6-O8-C9-C10 -93°; O8-C9-C10-C11 -178°, 0.033